Computed isomers (gas phase, 298.15 K, from a machine-learned potential, ±0.2 kcal/mol)

**C10H10ClNO**

isomer	ΔH relative to the lowest isomer listed (kcal/mol)
C/C(=C/C(N)=O)c1ccc(Cl)cc1	1.2
C/C(=C\C(N)=O)c1ccc(Cl)cc1	0.0

**C12H12O2**

isomer	ΔH relative to the lowest isomer listed (kcal/mol)
C=C/C=C\C(=O)OCc1ccccc1	1.6
C=C/C=C/C(=O)OCc1ccccc1	0.0

**C5H11N3O3**

isomer	ΔH relative to the lowest isomer listed (kcal/mol)
CO/C(CCN)=N\C[N+](=O)[O-]	2.8
CO/C(CCN)=N/C[N+](=O)[O-]	0.0